# Isomers, computed (isolated molecules, 298.15 K, machine-learned potential, ±0.2 kcal/mol)

## C6H11NO3S

isomer: ΔH relative to the lowest isomer listed (kcal/mol)
COCCC(=O)/N=C\[S@](C)=O: 0.0
COCCC(=O)/N=C/[S@](C)=O: 1.8

## C9H16N2O

C=C[C@H](CC(C)=O)N/C=C/CN: 0.0
C=C[C@H](CC(C)=O)N/C=C\CN: 0.5